**Calculated tautomeric equilibria (gas phase, 298.15 K, machine-learned potential, ±0.014 eV)**

{"tautomer_a": "S=C(CCl)C1CC1", "tautomer_b": "SC(=CCl)C1CC1", "delta_h_a_to_b_ev": 0.086, "delta_g_a_to_b_ev": 0.088}
{"tautomer_a": "SC(CCl)=C1CC1", "tautomer_b": "SC(=CCl)C1CC1", "delta_h_a_to_b_ev": -0.427, "delta_g_a_to_b_ev": -0.401}